Distorted molecules: calculated positions (Å) and forces (eV/Å, ±0.009); atoms in the order of the SMILES, hydrogens last

[SiH3][C@@H]1C=C[C@@H](c2ccc(Cl)cc2)C=C1

Energy above the relaxed shape: 0.696 eV

{"atoms": ["Si", "C", "C", "C", "C", "C", "C", "C", "C", "Cl", "C", "C", "C", "C", "H", "H", "H", "H", "H", "H", "H", "H", "H", "H", "H", "H", "H"],
 "positions": [[-2.552, 0.076, -3.359], [-1.608, 0.979, -1.993], [-0.144, 0.719, -2.156], [0.562, -0.058, -1.332], [-0.01, -0.725, -0.109], [0.881, -0.488, 1.094], [1.489, -1.546, 1.764], [2.303, -1.324, 2.87], [2.505, -0.023, 3.306], [3.517, 0.269, 4.681], [1.929, 1.172, 2.7], [1.1, 0.811, 1.554], [-1.412, -0.25, 0.169], [-2.113, 0.528, -0.659], [-4.0, 0.34, -3.231], [-2.299, -1.372, -3.238], [-2.091, 0.551, -4.679], [-1.818, 2.045, -2.133], [0.347, 1.17, -3.01], [1.616, -0.22, -1.523], [-0.032, -1.809, -0.277], [1.328, -2.559, 1.419], [2.775, -2.145, 3.388], [2.079, 2.057, 3.014], [0.632, 1.641, 1.043], [-1.846, -0.555, 1.114], [-3.113, 0.835, -0.377]],
 "forces": [[0.012, 0.0, 0.006], [0.011, -0.005, 0.021], [-0.004, -0.007, 0.02], [-0.003, 0.01, -0.048], [-0.033, 0.053, -0.025], [0.261, 0.106, 0.378], [-0.027, -0.001, -0.041], [-0.13, 0.372, -0.138], [-0.419, 2.471, -0.221], [0.184, -0.174, 0.222], [-1.846, -10.63, -3.847], [1.082, 1.655, 1.646], [-0.029, 0.008, -0.006], [0.016, -0.019, 0.002], [-0.009, 0.0, 0.003], [-0.003, 0.003, 0.004], [0.001, -0.002, -0.009], [-0.001, -0.002, -0.002], [0.01, 0.002, -0.006], [-0.006, 0.004, 0.009], [0.015, 0.019, 0.02], [-0.001, -0.005, 0.002], [0.015, 0.068, 0.031], [1.044, 6.138, 2.188], [-0.143, -0.064, -0.195], [0.008, 0.003, -0.013], [-0.006, 0.002, 0.001]]}

C#CC[C@H]1C[C@H]1/C=C\c1ccc(C)cc1

Energy above the relaxed shape: 3.521 eV

{"atoms": ["C", "C", "C", "C", "C", "C", "C", "C", "C", "C", "C", "C", "C", "C", "C", "H", "H", "H", "H", "H", "H", "H", "H", "H", "H", "H", "H", "H", "H", "H", "H"],
 "positions": [[2.748, -2.174, -0.429], [2.479, -1.772, -1.478], [1.879, -1.529, -2.843], [1.279, -0.021, -2.735], [0.213, 0.329, -3.764], [-0.095, 0.168, -2.104], [-0.945, -0.901, -1.597], [-1.46, -1.095, -0.368], [-1.121, -0.294, 0.714], [0.157, 0.285, 0.993], [0.324, 1.029, 2.067], [-0.675, 1.364, 2.976], [-0.571, 2.299, 4.294], [-2.027, 0.762, 2.756], [-2.147, 0.057, 1.6], [3.189, -2.462, 0.471], [2.65, -1.659, -3.491], [1.049, -2.242, -3.126], [1.919, 0.648, -2.367], [-0.249, -0.525, -4.22], [0.1, 1.327, -4.072], [-0.299, 1.12, -1.563], [-1.293, -1.784, -2.346], [-2.106, -1.949, -0.128], [0.823, -0.03, 0.265], [1.262, 1.422, 2.142], [-0.133, 1.553, 5.115], [0.397, 2.988, 4.187], [-1.4, 2.857, 4.414], [-2.751, 1.041, 3.477], [-3.125, -0.347, 1.54]],
 "forces": [[1.86, -1.531, 4.977], [-2.952, 0.968, -6.705], [-2.693, 1.971, 3.642], [-2.791, -4.527, -1.924], [0.027, -0.912, 4.107], [0.184, 0.884, -1.527], [-1.496, -3.72, -2.268], [0.353, -1.291, -1.94], [0.373, 2.927, 3.257], [-4.071, -3.213, -2.652], [-0.657, 1.841, 2.49], [-3.212, 0.082, 1.573], [7.423, -3.724, -1.801], [5.33, 2.495, 0.165], [-1.023, -1.02, 0.802], [0.105, -0.232, 0.778], [1.974, 0.212, -2.365], [0.929, 0.69, 0.727], [2.754, 2.647, 0.723], [0.03, 0.157, -0.644], [-0.176, 0.763, -0.741], [0.676, -0.634, -0.622], [0.993, 2.248, 1.393], [0.165, 0.393, -0.563], [2.096, 0.04, -0.682], [2.431, 1.264, 0.816], [-1.846, 1.756, -1.129], [-2.219, -1.071, -0.029], [-2.727, 1.445, 0.976], [-0.99, -0.22, 0.165], [-0.845, -0.689, -1.002]]}

O[C@@H]([C@H]1CO1)[C@H](O)CC1CC1

Energy above the relaxed shape: 3.361 eV

{"atoms": ["O", "C", "C", "C", "O", "C", "O", "C", "C", "C", "C", "H", "H", "H", "H", "H", "H", "H", "H", "H", "H", "H", "H", "H", "H"],
 "positions": [[0.531, -1.937, -2.121], [0.833, -1.034, -0.959], [1.644, 0.086, -1.497], [2.145, 0.164, -2.739], [1.15, 1.092, -2.307], [-0.445, -0.504, -0.38], [-1.401, -0.125, -1.451], [-0.056, 0.358, 0.692], [-1.268, 0.69, 1.6], [-1.676, -0.295, 2.747], [-1.282, 1.214, 3.027], [-0.407, -1.694, -2.404], [1.531, -1.776, -0.416], [2.388, 0.54, -0.879], [1.806, -0.587, -3.671], [2.98, 0.767, -2.992], [-0.811, -1.458, 0.096], [-0.909, 0.604, -1.777], [0.715, 0.049, 1.257], [0.3, 1.232, 0.266], [-2.257, 0.969, 1.031], [-0.839, -1.001, 2.995], [-2.705, -0.469, 3.003], [-0.129, 1.279, 3.438], [-1.947, 2.07, 3.311]],
 "forces": [[-2.013, 1.152, 0.598], [0.959, -2.466, -3.559], [1.229, -0.397, 4.87], [0.246, -1.411, -8.804], [-2.294, 0.62, -0.705], [-0.916, -5.585, -0.307], [1.427, -0.806, 2.762], [-4.765, 3.351, 1.206], [-3.172, -0.378, -0.206], [1.984, 2.156, 0.011], [3.778, -0.498, -0.094], [1.81, -0.361, 0.557], [-1.395, 1.731, 0.24], [0.032, -0.115, 1.652], [0.812, 2.02, 2.885], [1.269, -0.281, 0.084], [-0.729, 1.012, -0.56], [0.259, 1.44, -1.348], [2.6, -1.868, 1.896], [0.608, 2.282, -0.712], [2.273, -0.315, 0.769], [-1.392, 0.558, 0.108], [-0.029, -0.661, -0.425], [-3.157, 0.175, -0.732], [0.575, -1.354, -0.189]]}

COC(=O)/C=C(\O)CNC(C)=O

Energy above the relaxed shape: 5.871 eV

{"atoms": ["C", "O", "C", "O", "C", "C", "O", "C", "N", "C", "C", "O", "H", "H", "H", "H", "H", "H", "H", "H", "H", "H", "H"],
 "positions": [[-3.761, -2.101, 1.467], [-2.705, -1.015, 1.507], [-1.638, -1.314, 1.112], [-1.138, -2.395, 0.71], [-0.548, -0.098, 1.064], [0.775, -0.375, 0.76], [1.143, -1.488, 0.296], [1.736, 0.69, 0.752], [2.177, 1.032, -0.535], [1.315, 2.03, -1.492], [1.856, 2.143, -2.863], [0.575, 2.778, -0.718], [-4.563, -1.662, 1.758], [-3.784, -2.477, 0.219], [-3.327, -2.875, 2.165], [-0.973, 0.815, 1.377], [0.585, -2.109, 0.336], [2.518, 0.365, 1.309], [1.224, 1.526, 1.148], [2.668, 0.391, -1.04], [2.007, 3.074, -3.027], [0.982, 1.953, -3.511], [2.79, 1.371, -2.946]],
 "forces": [[7.101, -3.588, -4.566], [-9.446, 0.952, 2.657], [13.389, -0.355, -4.178], [-2.469, 0.246, 0.78], [-1.285, -3.259, 0.332], [-5.765, 2.238, 0.946], [9.685, 4.074, -1.74], [-1.519, 0.963, -1.214], [-2.392, 4.49, -3.451], [0.218, 0.536, 9.205], [-0.846, -7.441, 0.951], [2.395, -2.821, -4.985], [-5.149, 2.633, 1.795], [-0.069, 0.899, 4.103], [-0.998, 0.537, -1.139], [0.326, 1.11, 0.284], [-7.449, -7.306, 0.562], [2.701, -0.417, 1.875], [0.007, 1.066, 0.71], [1.407, -2.225, -1.402], [1.989, 6.17, -1.057], [0.644, -0.713, -0.173], [-2.474, 2.209, -0.292]]}

CC(=O)C/C=C/C=C/C=C/CC(=O)O

Energy above the relaxed shape: 0.575 eV

{"atoms": ["C", "C", "O", "C", "C", "C", "C", "C", "C", "C", "C", "C", "O", "O", "H", "H", "H", "H", "H", "H", "H", "H", "H", "H", "H", "H", "H", "H"],
 "positions": [[-3.284, -3.71, -3.704], [-2.095, -2.819, -3.461], [-1.692, -2.041, -4.295], [-1.51, -2.982, -2.015], [-0.495, -1.844, -1.779], [-0.542, -1.159, -0.628], [0.345, -0.06, -0.31], [0.292, 0.63, 0.846], [1.168, 1.737, 1.162], [1.098, 2.435, 2.304], [1.983, 3.595, 2.615], [2.613, 3.501, 3.981], [2.316, 2.721, 4.847], [3.564, 4.444, 4.144], [-3.065, -4.736, -3.41], [-4.117, -3.367, -3.087], [-3.572, -3.669, -4.75], [-0.876, -3.919, -2.153], [-2.18, -3.093, -1.335], [0.233, -1.576, -2.534], [-1.284, -1.421, 0.119], [1.083, 0.213, -1.057], [-0.446, 0.357, 1.593], [1.913, 2.005, 0.418], [0.366, 2.162, 3.055], [2.772, 3.711, 1.874], [1.418, 4.533, 2.612], [3.897, 4.339, 5.045]],
 "forces": [[-0.031, -0.044, -0.25], [-0.708, -0.091, 0.941], [0.254, -0.274, 0.45], [6.85, 1.112, -6.657], [-1.261, -0.691, 0.8], [0.211, 0.209, -0.002], [-0.012, 0.002, 0.056], [0.009, 0.009, -0.011], [0.01, 0.03, 0.029], [-0.02, -0.035, -0.021], [0.003, 0.017, 0.027], [-0.042, -0.051, 0.047], [0.015, 0.039, -0.049], [0.029, 0.019, 0.019], [0.004, -0.015, 0.002], [0.046, 0.013, -0.001], [-0.038, -0.037, -0.006], [-0.938, 0.7, 0.473], [-4.212, -0.661, 4.307], [-0.182, -0.26, -0.122], [0.003, 0.016, 0.018], [0.002, 0.003, -0.005], [-0.004, -0.002, -0.003], [-0.009, -0.006, 0.005], [0.015, 0.009, -0.009], [0.009, -0.001, -0.013], [0.003, -0.005, -0.003], [-0.007, -0.005, -0.021]]}

N#C[C@](N)(CCC(=O)O)c1ccc(F)cc1

Energy above the relaxed shape: 0.380 eV

{"atoms": ["N", "C", "C", "N", "C", "C", "C", "O", "O", "C", "C", "C", "C", "F", "C", "C", "H", "H", "H", "H", "H", "H", "H", "H", "H", "H", "H"],
 "positions": [[-1.722, 1.496, 3.136], [-1.38, 0.795, 2.281], [-0.969, -0.153, 1.215], [-2.036, -1.107, 0.928], [0.25, -0.933, 1.756], [0.851, -1.887, 0.735], [1.877, -1.235, -0.155], [2.508, -0.245, 0.106], [2.062, -1.937, -1.29], [-0.612, 0.626, -0.043], [-0.831, 0.069, -1.3], [-0.426, 0.737, -2.452], [0.2, 1.96, -2.318], [0.596, 2.61, -3.424], [0.427, 2.545, -1.085], [-0.003, 1.824, -0.044], [-2.858, -0.62, 0.591], [-2.301, -1.59, 1.778], [-0.081, -1.491, 2.634], [1.008, -0.223, 2.083], [1.377, -2.694, 1.249], [0.084, -2.357, 0.122], [2.756, -1.48, -1.781], [-1.315, -0.893, -1.383], [-0.588, 0.32, -3.434], [0.917, 3.505, -1.026], [0.189, 2.313, 1.023]],
 "forces": [[-0.006, -0.009, 0.003], [0.023, 0.032, -0.013], [0.074, 0.183, 0.072], [0.018, -0.004, -0.018], [0.016, -0.027, -0.006], [-0.017, -0.007, -0.025], [0.015, -0.012, 0.004], [-0.007, 0.016, 0.002], [-0.013, -0.012, -0.001], [-0.914, -1.903, -1.022], [-0.213, -0.419, -0.18], [-0.014, -0.036, 0.049], [0.123, 0.206, -0.431], [-0.01, -0.033, -0.057], [0.361, 0.457, -2.345], [1.024, 2.643, 6.108], [-0.011, 0.011, -0.009], [0.017, 0.023, -0.016], [-0.002, 0.017, -0.008], [0.0, 0.009, -0.001], [-0.004, 0.007, 0.002], [0.012, 0.01, 0.012], [0.002, 0.005, 0.001], [-0.003, -0.021, -0.06], [-0.002, -0.005, -0.009], [-0.053, -0.084, 0.183], [-0.415, -1.047, -2.235]]}